Computed bond lengths and angles (gas phase, atoms numbered as in the SMILES, hydrogens last)

C1C[C@H]2CC[C@H]3NCS[C@H]3[C@@H]2CN1:

| bond | length (Å) |
| --- | --- |
| C1-C2 | 1.521 |
| C2-C3 | 1.525 |
| C3-C4 | 1.544 |
| C4-C5 | 1.525 |
| C5-C6 | 1.523 |
| C6-N7 | 1.459 |
| N7-C8 | 1.438 |
| C8-S9 | 1.838 |
| S9-C10 | 1.822 |
| C10-C11 | 1.520 |
| C11-C12 | 1.520 |
| C12-N13 | 1.457 |
| N13-C1 | 1.457 |
| C11-C3 | 1.534 |
| C10-C6 | 1.568 |
| C1-H14 | 1.090 |
| C1-H15 | 1.102 |
| C2-H16 | 1.092 |
| C2-H17 | 1.093 |
| C3-H18 | 1.097 |
| C4-H19 | 1.091 |
| C4-H20 | 1.092 |
| C5-H21 | 1.090 |
| C5-H22 | 1.094 |
| C6-H23 | 1.093 |
| N7-H24 | 1.014 |
| C8-H25 | 1.088 |
| C8-H26 | 1.086 |
| C10-H27 | 1.092 |
| C11-H28 | 1.095 |
| C12-H29 | 1.103 |
| C12-H30 | 1.090 |
| N13-H31 | 1.010 |

| angle | value (degrees) |
| --- | --- |
| C2-C1-N13 | 109.5 |
| C1-C2-C3 | 110.3 |
| C2-C3-C4 | 113.5 |
| C2-C3-C11 | 109.5 |
| C4-C3-C11 | 112.1 |
| C3-C4-C5 | 112.8 |
| C4-C5-C6 | 112.0 |
| C5-C6-N7 | 110.3 |
| C5-C6-C10 | 112.0 |
| N7-C6-C10 | 110.4 |
| C6-N7-C8 | 107.7 |
| N7-C8-S9 | 107.1 |
| C8-S9-C10 | 91.2 |
| S9-C10-C11 | 113.3 |

C1C[C@H]2CC[C@H]3NCS[C@@H]3[C@@H]2CN1:

| bond | length (Å) |
| --- | --- |
| C1-C2 | 1.530 |
| C2-C3 | 1.521 |
| C3-C4 | 1.524 |
| C4-C5 | 1.546 |
| C5-C6 | 1.523 |
| C6-N7 | 1.453 |
| N7-C8 | 1.443 |
| C8-S9 | 1.865 |
| S9-C10 | 1.821 |
| C10-C11 | 1.541 |
| C11-C12 | 1.528 |
| C12-N13 | 1.461 |
| N13-C1 | 1.459 |
| C11-C3 | 1.538 |
| C10-C6 | 1.532 |
| C1-H14 | 1.094 |
| C1-H15 | 1.090 |
| C2-H16 | 1.095 |
| C2-H17 | 1.093 |
| C3-H18 | 1.098 |
| C4-H19 | 1.093 |
| C4-H20 | 1.091 |
| C5-H21 | 1.090 |
| C5-H22 | 1.093 |
| C6-H23 | 1.094 |
| N7-H24 | 1.015 |
| C8-H25 | 1.086 |
| C8-H26 | 1.087 |
| C10-H27 | 1.093 |
| C11-H28 | 1.097 |
| C12-H29 | 1.094 |
| C12-H30 | 1.089 |
| N13-H31 | 1.013 |

| angle | value (degrees) |
| --- | --- |
| C2-C1-N13 | 114.6 |
| C1-C2-C3 | 109.1 |
| C2-C3-C4 | 115.5 |
| C2-C3-C11 | 108.7 |
| C4-C3-C11 | 110.5 |
| C3-C4-C5 | 110.8 |
| C4-C5-C6 | 110.8 |
| C5-C6-N7 | 114.1 |
| C5-C6-C10 | 110.0 |
| N7-C6-C10 | 108.5 |
| C6-N7-C8 | 106.3 |
| N7-C8-S9 | 108.4 |
| C8-S9-C10 | 91.2 |
| S9-C10-C11 | 118.1 |

C1C[C@H]2CC[C@H]3NCSC[C@H]3[C@H]2C1:

| bond | length (Å) |
| --- | --- |
| C1-C2 | 1.547 |
| C2-C3 | 1.540 |
| C3-C4 | 1.527 |
| C4-C5 | 1.523 |
| C5-C6 | 1.523 |
| C6-N7 | 1.463 |
| N7-C8 | 1.439 |
| C8-S9 | 1.825 |
| S9-C10 | 1.812 |
| C10-C11 | 1.530 |
| C11-C12 | 1.534 |
| C12-C13 | 1.533 |
| C13-C1 | 1.533 |
| C12-C3 | 1.539 |
| C11-C6 | 1.541 |
| C1-H14 | 1.090 |
| C1-H15 | 1.089 |
| C2-H16 | 1.089 |
| C2-H17 | 1.091 |
| C3-H18 | 1.094 |
| C4-H19 | 1.092 |
| C4-H20 | 1.095 |
| C5-H21 | 1.094 |
| C5-H22 | 1.090 |
| C6-H23 | 1.096 |
| N7-H24 | 1.012 |
| C8-H25 | 1.087 |
| C8-H26 | 1.091 |
| C10-H27 | 1.092 |
| C10-H28 | 1.091 |
| C11-H29 | 1.098 |
| C12-H30 | 1.098 |
| C13-H31 | 1.087 |
| C13-H32 | 1.090 |

| angle | value (degrees) |
| --- | --- |
| C2-C1-C13 | 105.7 |
| C1-C2-C3 | 106.1 |
| C2-C3-C4 | 112.2 |
| C2-C3-C12 | 104.2 |
| C4-C3-C12 | 111.0 |
| C3-C4-C5 | 111.4 |
| C4-C5-C6 | 112.0 |
| C5-C6-N7 | 110.0 |
| C5-C6-C11 | 110.5 |
| N7-C6-C11 | 116.0 |
| C6-N7-C8 | 113.0 |
| N7-C8-S9 | 115.0 |
| C8-S9-C10 | 96.1 |
| S9-C10-C11 | 114.7 |

C1C[C@H]2CC[C@H]3NCSC[C@@H]3[C@H]2C1:

| bond | length (Å) |
| --- | --- |
| C1-C2 | 1.545 |
| C2-C3 | 1.537 |
| C3-C4 | 1.523 |
| C4-C5 | 1.523 |
| C5-C6 | 1.519 |
| C6-N7 | 1.462 |
| N7-C8 | 1.438 |
| C8-S9 | 1.824 |
| S9-C10 | 1.806 |
| C10-C11 | 1.527 |
| C11-C12 | 1.537 |
| C12-C13 | 1.532 |
| C13-C1 | 1.541 |
| C12-C3 | 1.536 |
| C11-C6 | 1.537 |
| C1-H14 | 1.089 |
| C1-H15 | 1.089 |
| C2-H16 | 1.089 |
| C2-H17 | 1.090 |
| C3-H18 | 1.094 |
| C4-H19 | 1.093 |
| C4-H20 | 1.092 |
| C5-H21 | 1.090 |
| C5-H22 | 1.095 |
| C6-H23 | 1.099 |
| N7-H24 | 1.014 |
| C8-H25 | 1.091 |
| C8-H26 | 1.088 |
| C10-H27 | 1.088 |
| C10-H28 | 1.094 |
| C11-H29 | 1.097 |
| C12-H30 | 1.095 |
| C13-H31 | 1.091 |
| C13-H32 | 1.089 |

| angle | value (degrees) |
| --- | --- |
| C2-C1-C13 | 105.6 |
| C1-C2-C3 | 105.6 |
| C2-C3-C4 | 115.1 |
| C2-C3-C12 | 103.8 |
| C4-C3-C12 | 114.2 |
| C3-C4-C5 | 112.3 |
| C4-C5-C6 | 111.5 |
| C5-C6-N7 | 108.5 |
| C5-C6-C11 | 111.0 |
| N7-C6-C11 | 114.7 |
| C6-N7-C8 | 114.2 |
| N7-C8-S9 | 114.8 |
| C8-S9-C10 | 95.2 |
| S9-C10-C11 | 113.1 |

C1C[C@H]2CC[C@H]3OCS[C@H]3C[C@H]2C1:

| bond | length (Å) |
| --- | --- |
| C1-C2 | 1.523 |
| C2-C3 | 1.531 |
| C3-C4 | 1.520 |
| C4-C5 | 1.526 |
| C5-C6 | 1.516 |
| C6-O7 | 1.424 |
| O7-C8 | 1.399 |
| C8-S9 | 1.841 |
| S9-C10 | 1.826 |
| C10-C11 | 1.525 |
| C11-C12 | 1.526 |
| C12-C13 | 1.547 |
| C13-C1 | 1.527 |
| C12-C3 | 1.558 |
| C10-C6 | 1.532 |
| C1-H14 | 1.093 |
| C1-H15 | 1.089 |
| C2-H16 | 1.095 |
| C2-H17 | 1.090 |
| C3-H18 | 1.095 |
| C4-H19 | 1.092 |
| C4-H20 | 1.092 |
| C5-H21 | 1.093 |
| C5-H22 | 1.091 |
| C6-H23 | 1.098 |
| C8-H24 | 1.092 |
| C8-H25 | 1.086 |
| C10-H26 | 1.092 |
| C11-H27 | 1.092 |
| C11-H28 | 1.093 |
| C12-H29 | 1.094 |
| C13-H30 | 1.093 |
| C13-H31 | 1.089 |

| angle | value (degrees) |
| --- | --- |
| C2-C1-C13 | 101.9 |
| C1-C2-C3 | 103.3 |
| C2-C3-C4 | 113.4 |
| C2-C3-C12 | 104.8 |
| C4-C3-C12 | 116.5 |
| C3-C4-C5 | 113.5 |
| C4-C5-C6 | 115.7 |
| C5-C6-O7 | 108.4 |
| C5-C6-C10 | 118.5 |
| O7-C6-C10 | 105.7 |
| C6-O7-C8 | 107.7 |
| O7-C8-S9 | 107.2 |
| C8-S9-C10 | 91.1 |
| S9-C10-C11 | 110.4 |

C1C[C@H]2CC[C@H]3OCS[C@@H]3C[C@@H]2C1:

| bond | length (Å) |
| --- | --- |
| C1-C2 | 1.537 |
| C2-C3 | 1.529 |
| C3-C4 | 1.525 |
| C4-C5 | 1.531 |
| C5-C6 | 1.519 |
| C6-O7 | 1.420 |
| O7-C8 | 1.397 |
| C8-S9 | 1.830 |
| S9-C10 | 1.825 |
| C10-C11 | 1.525 |
| C11-C12 | 1.521 |
| C12-C13 | 1.533 |
| C13-C1 | 1.546 |
| C12-C3 | 1.534 |
| C10-C6 | 1.537 |
| C1-H14 | 1.088 |
| C1-H15 | 1.089 |
| C2-H16 | 1.090 |
| C2-H17 | 1.094 |
| C3-H18 | 1.098 |
| C4-H19 | 1.094 |
| C4-H20 | 1.092 |
| C5-H21 | 1.091 |
| C5-H22 | 1.091 |
| C6-H23 | 1.099 |
| C8-H24 | 1.092 |
| C8-H25 | 1.085 |
| C10-H26 | 1.092 |
| C11-H27 | 1.095 |
| C11-H28 | 1.092 |
| C12-H29 | 1.098 |
| C13-H30 | 1.092 |
| C13-H31 | 1.089 |

| angle | value (degrees) |
| --- | --- |
| C2-C1-C13 | 105.3 |
| C1-C2-C3 | 105.2 |
| C2-C3-C4 | 112.9 |
| C2-C3-C12 | 101.6 |
| C4-C3-C12 | 114.2 |
| C3-C4-C5 | 116.1 |
| C4-C5-C6 | 115.9 |
| C5-C6-O7 | 106.8 |
| C5-C6-C10 | 116.0 |
| O7-C6-C10 | 108.4 |
| C6-O7-C8 | 107.9 |
| O7-C8-S9 | 106.5 |
| C8-S9-C10 | 91.3 |
| S9-C10-C11 | 111.4 |